Reaction energies (computed, isolated molecules, 298.15 K, from a machine-learned potential, ±0.03 eV)

reaction	type	reaction enthalpy (eV)
C=CC(NC=CCC#N)NC(C)=O + chlorine, ClCl -> C=CC(NC=CC(Cl)C#N)NC(C)=O + hydrogen chloride, Cl	chlorination of a saturated carbon	-0.933
C=CC(NC=CCC#N)NC(C)=O + water, O -> C=CC(N)NC=CCC#N + acetic acid, CC(=O)O	hydrolysis of the C(=O)-N bond	0.265
C=CC(NC=CCC#N)NC(C)=O + water, O -> C=CC(NCC(O)CC#N)NC(C)=O	addition of water to the C=C bond	-0.243
C=CC(NC=CCC#N)NC(C)=O + hydrogen chloride, Cl -> C=CC(NC(C)=O)NC(Cl)CCC#N	addition of hydrogen chloride to the C=C bond	-0.577